# Enthalpies of isomers of C13H13ClO2 (computed, isolated molecules, 298.15 K, ±1.1 kJ/mol)

| isomer | relative enthalpy (kJ/mol) |
| --- | --- |
| O=C(/C=C(/O)C1CC1)Cc1ccc(Cl)cc1 | 46.7 |
| O=C(/C=C(\O)C1CC1)Cc1ccc(Cl)cc1 | 0.0 |